## Geometry and vibrations (calculated, isolated molecules, Å, at the energy minimum)

### FC(F)(F)[C@H]1CC[C@H]2CC[C@H](C#Cc3ccsc3)S[C@@H]2O1, C15H15F3OS2

Vibrational wavenumbers, cm⁻¹: 7, 22, 26, 49, 58, 74, 106, 124, 166, 177, 215, 237, 256, 271, 297, 317, 342, 355, 384, 405, 422, 457, 463, 483, 489, 511, 522, 546, 578, 579, 604, 635, 654, 696, 708, 746, 795, 799, 826, 831, 852, 866, 886, 904, 913, 919, 956, 975, 986, 1017, 1040, 1053, 1076, 1097, 1100, 1121, 1141, 1151, 1171, 1179, 1200, 1209, 1229, 1234, 1247, 1264, 1283, 1295, 1314, 1322, 1331, 1351, 1365, 1378, 1385, 1395, 1400, 1402, 1403, 1431, 1449, 1483, 1489, 1493, 1505, 1568, 2300, 3009, 3010, 3024, 3029, 3041, 3046, 3054, 3071, 3088, 3091, 3093, 3109, 3229, 3256, 3258
Zero-point energy: 7.487 eV
Entropy at 298.15 K (vibrations below 60 cm^-1 counted as 60): 595.6 J/(mol K)
Rotational constants (GHz): 0.812, 0.081, 0.077

36
FC(F)(F)[C@H]1CC[C@H]2CC[C@H](C#Cc3ccsc3)S[C@@H]2O1
C -0.65 -1.43 0.37
S 0.96 -0.59 0.44
H -3.16 -1.92 -1.90
C -2.65 -2.04 -0.95
H -3.34 -1.71 -0.17
C 3.46 3.70 0.14
H -2.40 0.60 -0.22
C 2.37 2.79 0.17
H 3.93 3.73 -2.01
F -1.30 -3.95 2.80
H -1.25 -1.09 1.22
C 3.99 4.35 1.29
C -2.27 -3.50 -0.76
H -3.15 -4.14 -0.67
H -0.89 -4.70 0.38
C -1.74 0.31 -1.05
C -1.40 -1.16 -0.92
H -1.71 -3.84 -1.63
O -0.30 -2.80 0.53
C 4.12 4.07 -1.01
H -0.74 -1.46 -1.74
H 3.61 4.20 2.29
H 0.12 0.99 -1.91
H 5.60 5.80 1.66
C -2.13 -3.78 1.77
H -0.84 2.27 -1.17
H -2.32 0.46 -1.96
F -2.98 -4.82 1.76
S 5.36 5.19 -0.69
C 0.30 1.10 0.21
F -2.86 -2.68 2.03
H -0.33 1.33 1.08
C -0.53 1.23 -1.07
C 1.44 2.02 0.21
C 5.02 5.19 0.99
C -1.37 -3.72 0.45

### FC(F)(F)[C@H]1CC[C@H]2CC[C@]2(CC[C@H]2CCSO2)O1, C13H19F3O2S

Vibrational wavenumbers, cm⁻¹: 18, 30, 51, 57, 77, 86, 123, 156, 163, 188, 201, 225, 243, 263, 298, 327, 376, 397, 402, 458, 464, 496, 518, 523, 541, 566, 586, 598, 651, 712, 718, 743, 754, 796, 807, 848, 852, 884, 893, 897, 910, 931, 957, 980, 988, 1010, 1031, 1036, 1045, 1066, 1093, 1107, 1117, 1134, 1153, 1164, 1175, 1184, 1196, 1210, 1215, 1220, 1235, 1250, 1259, 1274, 1275, 1285, 1295, 1315, 1318, 1330, 1333, 1337, 1353, 1371, 1382, 1390, 1424, 1435, 1437, 1477, 1484, 1488, 1493, 1505, 1508, 1513, 1519, 2993, 3014, 3026, 3041, 3055, 3057, 3063, 3076, 3078, 3080, 3085, 3090, 3100, 3109, 3117, 3127, 3138, 3139, 3150
Zero-point energy: 8.538 eV
Entropy at 298.15 K (vibrations below 60 cm^-1 counted as 60): 571.7 J/(mol K)
Rotational constants (GHz): 0.507, 0.186, 0.155

38
FC(F)(F)[C@H]1CC[C@H]2CC[C@]2(CC[C@H]2CCSO2)O1
O 1.19 -0.76 -1.22
C 2.50 1.93 0.40
H 1.90 -0.22 -3.09
H 0.31 -1.12 1.87
H 1.33 2.94 -2.54
C 0.20 1.06 -2.66
H 1.84 2.49 1.05
C 1.30 0.31 -0.29
H -2.55 -0.33 1.15
F -1.04 -1.56 -2.67
H 0.15 1.30 -3.73
H -4.32 -1.66 3.19
S -3.05 0.29 3.76
H -1.39 -2.38 3.08
H -0.52 -1.62 0.40
H 3.47 2.42 0.36
H 2.69 1.21 -1.57
C -2.24 -1.94 2.56
H -3.20 -2.02 4.52
C -1.77 -0.68 1.84
H -0.82 0.91 -2.33
C 0.95 -0.28 -2.54
H 0.05 1.27 1.18
F -0.03 -1.09 -4.52
H -0.81 0.76 -0.26
H -2.63 -2.67 1.85
C -3.31 -1.51 3.57
O -1.63 0.30 2.88
F 0.81 -2.55 -3.18
C 1.86 1.56 -0.96
C 2.48 0.40 0.70
H 3.37 -0.09 0.31
H 0.09 2.76 -1.31
C 0.16 -1.38 -3.23
H 2.30 0.08 1.73
C -0.44 -0.82 1.13
C -0.03 0.48 0.44
C 0.86 2.23 -1.87

### FC(F)(F)[C@H]1CC[C@H]2CC[C@]2(CC[C@@H]2CCSO2)O1, C13H19F3O2S

Vibrational wavenumbers, cm⁻¹: 25, 49, 55, 68, 74, 110, 114, 157, 177, 191, 210, 245, 253, 299, 308, 333, 382, 399, 426, 445, 458, 496, 522, 524, 546, 565, 573, 599, 653, 704, 710, 737, 770, 799, 803, 854, 857, 881, 886, 911, 915, 928, 956, 977, 987, 1005, 1032, 1037, 1043, 1052, 1095, 1108, 1119, 1136, 1157, 1160, 1172, 1181, 1188, 1209, 1215, 1222, 1242, 1257, 1260, 1269, 1279, 1287, 1295, 1318, 1318, 1324, 1332, 1348, 1366, 1372, 1382, 1391, 1431, 1436, 1439, 1474, 1483, 1485, 1491, 1506, 1507, 1512, 1518, 3013, 3019, 3026, 3046, 3056, 3058, 3062, 3074, 3079, 3080, 3082, 3096, 3099, 3109, 3117, 3125, 3139, 3140, 3155
Zero-point energy: 8.552 eV
Entropy at 298.15 K (vibrations below 60 cm^-1 counted as 60): 564.5 J/(mol K)
Rotational constants (GHz): 0.541, 0.218, 0.175

38
FC(F)(F)[C@H]1CC[C@H]2CC[C@]2(CC[C@@H]2CCSO2)O1
H 1.96 0.55 -1.41
F -2.70 -0.00 1.99
C 2.01 0.55 -0.32
C -0.40 0.39 2.42
C 1.85 -0.52 1.49
H -2.56 1.51 -2.38
C 2.91 -0.52 0.38
H 1.28 -2.55 1.99
C 1.31 -1.56 2.45
C 0.83 -0.08 0.46
O 0.27 -0.03 -3.09
C -0.69 0.44 -2.13
H -0.86 -1.70 2.25
H -1.30 2.79 -3.94
C -1.84 0.75 2.69
C -1.29 1.73 -4.13
C 0.17 -1.19 -0.36
F -2.09 2.02 2.40
F -2.13 0.58 3.99
H 1.91 -1.64 3.35
C -1.87 0.92 -2.97
O -0.18 0.74 1.05
H 2.24 1.55 0.05
C -0.13 -1.09 2.78
H -2.40 0.04 -3.35
H -0.26 1.29 -1.59
H 0.92 -1.63 -1.03
H -1.40 -1.53 -1.78
H 3.92 -0.22 0.65
H -0.34 -1.20 3.84
H -1.81 -0.37 -0.52
H 2.94 -1.44 -0.19
H 0.20 1.04 3.07
H -0.18 -1.99 0.29
C -1.01 -0.70 -1.19
H -1.80 1.52 -5.07
H 2.07 0.38 2.08
S 0.46 1.18 -4.22

### FC(F)(F)[C@H]1CC[C@H]2CC[C@@]2(CC[C@H]2CCSO2)O1, C13H19F3O2S

Vibrational wavenumbers, cm⁻¹: 19, 28, 44, 61, 67, 86, 107, 138, 166, 178, 186, 218, 224, 267, 310, 336, 352, 378, 407, 433, 477, 495, 504, 523, 559, 570, 579, 621, 653, 706, 718, 740, 764, 788, 815, 842, 845, 889, 901, 902, 945, 950, 955, 964, 986, 1003, 1021, 1036, 1054, 1060, 1090, 1103, 1114, 1140, 1154, 1159, 1181, 1185, 1196, 1210, 1215, 1231, 1241, 1243, 1258, 1269, 1275, 1285, 1288, 1312, 1320, 1332, 1336, 1347, 1371, 1378, 1385, 1392, 1395, 1426, 1446, 1473, 1479, 1486, 1487, 1496, 1498, 1503, 1508, 2992, 3007, 3026, 3028, 3036, 3058, 3060, 3063, 3066, 3071, 3076, 3078, 3081, 3098, 3114, 3116, 3130, 3139, 3142
Zero-point energy: 8.521 eV
Entropy at 298.15 K (vibrations below 60 cm^-1 counted as 60): 576.4 J/(mol K)
Rotational constants (GHz): 0.493, 0.189, 0.159

38
FC(F)(F)[C@H]1CC[C@H]2CC[C@@]2(CC[C@H]2CCSO2)O1
H -1.08 -1.58 -2.88
H -1.25 0.74 -0.90
H 1.64 -2.25 1.31
O -0.02 0.67 1.37
H 0.25 -1.92 -0.74
F 0.13 3.06 2.71
C -1.21 -0.52 -2.62
C 1.34 -1.32 1.80
H 1.61 1.42 0.31
H -2.54 1.16 -5.14
C 0.33 -1.64 2.92
H -3.32 -0.64 -3.12
O -0.14 0.23 -3.21
H 0.99 -0.36 -0.97
C 0.14 -0.86 -0.51
H -2.56 -0.60 -5.37
H -1.04 -2.46 1.41
H -2.70 0.99 -2.82
F 1.76 3.71 1.45
C -2.47 0.03 -3.27
H 3.20 -0.46 1.18
H 3.03 1.64 2.36
H 3.14 -0.86 2.89
C 0.17 -0.70 0.99
H 0.27 -0.85 3.66
H -1.71 -0.98 2.16
S -0.35 0.15 -4.86
H 1.68 1.08 3.34
C 2.15 1.00 2.36
C 1.16 1.45 1.31
C -2.17 0.21 -4.77
C -0.80 -1.50 1.87
C 0.71 2.88 1.52
C -1.15 -0.32 -1.12
H -2.01 -0.83 -0.68
F -0.16 3.27 0.58
C 2.55 -0.45 2.06
H 0.43 -2.60 3.42